# Calculated conformers (gas phase, atoms numbered as in the SMILES, hydrogens last, from a machine-learned potential, ±0.1 kcal/mol)

## COC(=O)C1CCN(N(C)C)CC1

| conformer | shape | relative energy (kcal/mol) |
| --- | --- | --- |
| 1 | C1-O2-C3-O4 0°; O2-C3-C5-C6 175°; C7-N8-N9-C10 -44°; C3 on C5 equatorial; N9 on N8 equatorial | 0.00 |
| 2 | C1-O2-C3-O4 0°; O2-C3-C5-C6 66°; C7-N8-N9-C10 -44°; C3 on C5 equatorial; N9 on N8 equatorial | 0.07 |
| 3 | C1-O2-C3-O4 0°; O2-C3-C5-C6 -61°; C7-N8-N9-C10 -44°; C3 on C5 equatorial; N9 on N8 equatorial | 0.64 |
| 4 | C1-O2-C3-O4 0°; O2-C3-C5-C6 174°; C7-N8-N9-C10 160°; C3 on C5 equatorial; N9 on N8 equatorial | 3.92 |
| 5 | C1-O2-C3-O4 -1°; O2-C3-C5-C6 -73°; C7-N8-N9-C10 -43° | 5.61 |

## COC(=O)C1CCN(O)CC1

| conformer | shape | relative energy (kcal/mol) |
| --- | --- | --- |
| 1 | C1-O2-C3-O4 1°; O2-C3-C5-C6 -166°; C7-N8-O9-H20 -121°; C3 on C5 equatorial; O9 on N8 equatorial | 0.00 |
| 2 | C1-O2-C3-O4 0°; O2-C3-C5-C6 60°; C7-N8-O9-H20 -121°; C3 on C5 equatorial; O9 on N8 equatorial | 0.72 |
| 3 | C1-O2-C3-O4 1°; O2-C3-C5-C6 -174°; C7-N8-O9-H20 120°; C3 on C5 equatorial; O9 on N8 axial | 1.42 |
| 4 | C1-O2-C3-O4 1°; O2-C3-C5-C6 -160°; C7-N8-O9-H20 116° | 6.39 |

## COC(=O)C1CCN(S(C)(=O)=O)CC1

| conformer | shape | relative energy (kcal/mol) |
| --- | --- | --- |
| 1 | C1-O2-C3-O4 1°; O2-C3-C5-C6 -57°; C7-N8-S9-C10 -71°; C3 on C5 axial; S9 on N8 equatorial | 0.00 |
| 2 | C1-O2-C3-O4 0°; O2-C3-C5-C6 -61°; C7-N8-S9-C10 71°; C3 on C5 equatorial; S9 on N8 equatorial | 0.23 |
| 3 | C1-O2-C3-O4 -1°; O2-C3-C5-C6 -71°; C7-N8-S9-C10 -84°; C3 on C5 equatorial; S9 on N8 equatorial | 1.54 |
| 4 | C1-O2-C3-O4 0°; O2-C3-C5-C6 -59°; C7-N8-S9-C10 94°; C3 on C5 equatorial; S9 on N8 axial | 1.58 |
| 5 | C1-O2-C3-O4 0°; O2-C3-C5-C6 171°; C7-N8-S9-C10 83°; C3 on C5 axial; S9 on N8 equatorial | 1.95 |